Reaction energies (computed, isolated molecules, 298.15 K, ±3 kJ/mol)

{"reaction": "C#CC + CS(=O)(=O)NCO ⇌ C#CCS(=O)(=O)NCO + C", "type": "reverse of the exchange of groups with methane", "delta_h_kj_per_mol": 4, "delta_g_kj_per_mol": 9}